# Bond lengths and angles, calculated (gas phase, atoms numbered as in the SMILES, hydrogens last)

## O=C(C[C@@H]1C[C@@H]1/C=C/c1ccccc1)[C@@H]1CN[C@H]2CCN[C@@H]21

bond	length (Å)
O1=C2	1.213
C2-C3	1.516
C3-C4	1.501
C4-C5	1.505
C5-C6	1.502
C6-C7	1.476
C7=C8	1.339
C8-C9	1.469
C9:C10	1.398
C10:C11	1.391
C11:C12	1.390
C12:C13	1.393
C13:C14	1.387
C2-C15	1.517
C15-C16	1.553
C16-N17	1.494
N17-C18	1.452
C18-C19	1.520
C19-C20	1.571
C20-N21	1.494
N21-C22	1.455
C6-C4	1.514
C14:C9	1.401
C22-C15	1.533
C22-C18	1.509
C3-H23	1.093
C3-H24	1.094
C4-H25	1.081
C5-H26	1.081
C5-H27	1.079
C6-H28	1.082
C7-H29	1.084
C8-H30	1.085
C10-H31	1.082
C11-H32	1.081
C12-H33	1.081
C13-H34	1.081
C14-H35	1.081
C15-H36	1.090
C16-H37	1.089
C16-H38	1.091
N17-H39	1.010
C18-H40	1.101
C19-H41	1.090
C19-H42	1.088
C20-H43	1.089
C20-H44	1.087
N21-H45	1.016
C22-H46	1.095

angle	value (degrees)
O1-C2-C3	122.2
O1-C2-C15	122.4
C3-C2-C15	115.4
C2-C3-C4	114.4
C3-C4-C5	119.1
C3-C4-C6	120.6
C5-C4-C6	59.7
C4-C5-C6	60.5
C5-C6-C7	123.7
C5-C6-C4	59.9
C7-C6-C4	120.5
C6-C7-C8	126.1
C7-C8-C9	125.7
C8-C9-C10	118.9

## O=C(C[C@@H]1C[C@@H]1/C=C/c1ccccc1)[C@H]1CN[C@@H]2CCN[C@@H]12

bond	length (Å)
O1=C2	1.216
C2-C3	1.514
C3-C4	1.513
C4-C5	1.499
C5-C6	1.510
C6-C7	1.470
C7=C8	1.341
C8-C9	1.467
C9:C10	1.400
C10:C11	1.388
C11:C12	1.392
C12:C13	1.390
C13:C14	1.390
C2-C15	1.517
C15-C16	1.561
C16-N17	1.492
N17-C18	1.453
C18-C19	1.516
C19-C20	1.567
C20-N21	1.496
N21-C22	1.454
C6-C4	1.518
C14:C9	1.398
C22-C15	1.533
C22-C18	1.509
C3-H23	1.089
C3-H24	1.094
C4-H25	1.082
C5-H26	1.079
C5-H27	1.081
C6-H28	1.081
C7-H29	1.084
C8-H30	1.087
C10-H31	1.082
C11-H32	1.081
C12-H33	1.081
C13-H34	1.081
C14-H35	1.083
C15-H36	1.089
C16-H37	1.091
C16-H38	1.089
N17-H39	1.010
C18-H40	1.098
C19-H41	1.088
C19-H42	1.090
C20-H43	1.089
C20-H44	1.089
N21-H45	1.015
C22-H46	1.095

angle	value (degrees)
O1-C2-C3	120.8
O1-C2-C15	121.5
C3-C2-C15	117.6
C2-C3-C4	113.6
C3-C4-C5	118.7
C3-C4-C6	120.5
C5-C4-C6	60.1
C4-C5-C6	60.6
C5-C6-C7	121.7
C5-C6-C4	59.3
C7-C6-C4	119.9
C6-C7-C8	123.4
C7-C8-C9	125.0
C8-C9-C10	121.8